Bonds broken and formed, computed (isolated molecules, 298.15 K, bond dissociation enthalpies in kcal/mol, ±0.5 kcal/mol)

CSN1CCC(F)CC1 + ammonia, N -> methylamine, CN + FC1CCN(S)CC1; broken C-S in CSN1CCC(F)CC1 57.9, N-H in ammonia, N 107.2; formed C-N in methylamine, CN 84.2, S-H in FC1CCN(S)CC1 70.4; ΔH 165.1 - 154.6 = 10.5 kcal/mol